**Calculated geometry and vibrations (isolated molecules, Å, at the energy minimum)**

CC(C)[C@@H]1CC[C@@H](CC[C@@H]2CC[C@H](F)C[C@@H]2OC(F)(F)F)CS1, C17H28F4OS

51
CC(C)[C@@H]1CC[C@@H](CC[C@@H]2CC[C@H](F)C[C@@H]2OC(F)(F)F)CS1 C17H28F4OS
H -1.36 5.89 -3.68
C -1.82 -0.85 0.41
C 0.41 -2.98 0.10
H -2.50 -0.29 -2.14
H 0.68 2.24 -1.00
C 1.35 -2.18 2.27
H -1.41 -2.16 2.06
C 0.62 4.07 -3.14
C 0.66 -3.10 4.33
F -0.01 -2.00 4.73
C -0.65 4.35 -2.35
C -1.72 4.96 -3.25
F 1.88 -3.00 4.87
H 3.74 -3.88 0.42
O 0.68 -3.23 3.01
H -3.14 1.00 -1.12
H 0.04 3.44 0.12
H -2.11 -1.69 -0.22
H -0.78 -0.55 2.28
H 1.78 -4.20 -1.07
H -1.98 4.28 -4.06
C 1.81 -3.36 -0.38
H 0.98 5.00 -3.60
S -1.60 1.78 -2.77
F 0.06 -4.15 4.86
C -0.23 2.60 -0.53
H -0.05 -3.84 0.58
H -0.12 1.21 1.10
C 2.73 -2.65 1.85
C 0.47 -1.82 1.08
H 3.27 -1.78 1.46
H 3.29 -3.01 2.72
H -0.41 5.07 -1.56
C -0.83 1.48 0.32
H 1.44 -1.31 2.93
H 1.42 3.69 -2.51
H -2.74 -0.47 0.86
H -0.21 -2.72 -0.76
C -1.22 0.24 -0.48
C -1.18 3.11 -1.60
C 2.72 -3.71 0.77
H -2.12 3.40 -1.12
H -2.63 5.18 -2.68
H -0.33 -0.14 -0.98
F 2.29 -4.92 1.32
C -0.91 -1.34 1.54
H 0.44 3.35 -3.94
C -2.23 0.60 -1.57
H 0.98 -0.98 0.59
H -1.72 1.86 0.84
H 2.25 -2.51 -0.92

Frequencies (harmonic, cm-1): 16, 24, 33, 39, 48, 60, 71, 78, 102, 135, 159, 175, 187, 209, 216, 224, 236, 240, 259, 266, 275, 311, 335, 371, 379, 383, 402, 413, 435, 462, 464, 470, 483, 515, 544, 559, 580, 625, 632, 696, 699, 725, 756, 778, 812, 815, 828, 846, 857, 882, 911, 927, 934, 939, 948, 969, 974, 980, 992, 1006, 1021, 1026, 1052, 1072, 1079, 1091, 1102, 1107, 1113, 1124, 1132, 1134, 1156, 1168, 1175, 1186, 1209, 1217, 1233, 1239, 1256, 1265, 1273, 1281, 1289, 1298, 1312, 1321, 1331, 1337, 1346, 1359, 1362, 1368, 1371, 1382, 1387, 1393, 1396, 1400, 1402, 1409, 1411, 1413, 1422, 1427, 1437, 1465, 1467, 1481, 1482, 1491, 1493, 1496, 1499, 1500, 1504, 1510, 1517, 2999, 3000, 3003, 3008, 3014, 3016, 3019, 3028, 3030, 3033, 3034, 3039, 3043, 3050, 3062, 3065, 3066, 3071, 3074, 3086, 3091, 3095, 3100, 3109, 3111, 3115, 3115, 3120
Zero-point energy: 1151 kJ/mol
Entropy at 298.15 K (vibrations below 60 cm^-1 counted as 60): 677.2 J/(mol K)
Rotational constants (GHz): 0.465, 0.090, 0.085

CC(C)[C@@H]1CC[C@@H](CC[C@H]2CC[C@@H](F)C[C@@H]2OC(F)(F)F)CS1, C17H28F4OS

51
CC(C)[C@@H]1CC[C@@H](CC[C@H]2CC[C@@H](F)C[C@@H]2OC(F)(F)F)CS1 C17H28F4OS
H 1.66 -1.13 -2.99
C -0.00 -1.09 0.08
F -0.07 2.66 3.63
C 0.73 -2.24 0.75
H -3.36 -0.12 0.30
H -4.45 3.75 -0.07
H -4.68 3.08 2.28
H -2.97 4.09 0.81
H 0.46 -0.16 0.43
H -1.53 -1.10 1.58
C -2.93 1.81 2.36
H 5.68 -1.22 -2.13
C 3.85 -2.36 -1.97
H 4.77 -3.70 -0.53
H 0.31 -3.19 0.42
C -2.81 2.43 -0.57
H -3.25 0.81 2.64
C -1.64 1.72 1.56
H -2.26 3.08 -1.24
O -0.96 3.01 1.62
C -1.47 -1.13 0.49
H -2.72 2.35 3.28
C 2.44 -2.29 -1.37
H 1.93 -3.22 -1.64
F 0.63 4.27 2.37
H -0.30 -2.08 -1.80
C -1.85 1.41 0.09
C -3.60 3.29 0.43
C 4.72 -1.16 -1.61
H -1.89 -2.09 0.20
H 4.92 -1.13 -0.54
H -2.46 -0.19 -1.18
C -2.36 -0.03 -0.10
C 4.56 -3.66 -1.60
H 3.70 -2.35 -3.05
H 0.62 -2.19 1.84
H 5.50 -3.74 -2.14
H 3.95 -4.52 -1.85
H -0.37 -0.33 -1.91
C 0.15 3.03 2.36
F -4.94 1.48 1.13
C 0.17 -1.16 -1.44
H -0.87 1.49 -0.39
H -0.98 0.98 2.01
H 2.08 -0.18 -1.56
F 1.10 2.22 1.89
H -3.52 1.88 -1.19
C -4.08 2.48 1.61
S 2.51 -2.25 0.45
C 1.62 -1.12 -1.89
H 4.26 -0.21 -1.89

Frequencies (harmonic, cm-1): 15, 24, 33, 34, 50, 62, 70, 76, 98, 130, 156, 171, 190, 193, 211, 222, 228, 241, 251, 267, 272, 303, 321, 377, 381, 388, 399, 415, 423, 464, 469, 482, 488, 518, 548, 575, 599, 620, 636, 674, 697, 723, 773, 778, 810, 819, 837, 843, 851, 878, 895, 922, 928, 934, 938, 969, 972, 973, 985, 1008, 1026, 1034, 1053, 1056, 1081, 1082, 1087, 1108, 1121, 1127, 1132, 1141, 1163, 1173, 1184, 1195, 1206, 1218, 1225, 1240, 1249, 1262, 1268, 1279, 1296, 1298, 1321, 1326, 1328, 1332, 1352, 1357, 1367, 1368, 1372, 1376, 1383, 1392, 1394, 1394, 1401, 1404, 1411, 1412, 1414, 1427, 1439, 1465, 1468, 1481, 1489, 1492, 1493, 1499, 1500, 1506, 1510, 1511, 1516, 2998, 3001, 3007, 3011, 3016, 3016, 3026, 3033, 3039, 3040, 3049, 3056, 3058, 3062, 3064, 3068, 3077, 3087, 3089, 3095, 3099, 3102, 3108, 3110, 3115, 3115, 3116, 3121
Zero-point energy: 1152 kJ/mol
Entropy at 298.15 K (vibrations below 60 cm^-1 counted as 60): 678.4 J/(mol K)
Rotational constants (GHz): 0.376, 0.117, 0.101

CC(C)[C@@H]1CC[C@@H](CC[C@H]2CC[C@H](F)C[C@H]2OC(F)(F)F)CS1, C17H28F4OS

51
CC(C)[C@@H]1CC[C@@H](CC[C@H]2CC[C@H](F)C[C@H]2OC(F)(F)F)CS1 C17H28F4OS
C -0.10 1.10 -0.29
H 2.26 2.22 -1.03
C -0.99 -1.65 -1.45
F 1.48 6.56 -0.07
H -2.57 -3.18 0.25
H -2.89 -0.88 -0.91
C 3.17 1.84 1.17
S 0.43 -2.38 -0.60
H 1.81 4.56 -1.66
H -0.03 2.82 -1.57
H -2.75 -0.87 1.41
H 0.60 0.51 -0.88
C -1.54 0.72 -0.66
H -1.08 -5.32 1.15
C 2.03 4.33 -0.61
C 1.19 5.24 0.27
H -1.17 -6.28 -1.13
H 1.39 -5.28 1.37
C -1.87 -0.77 -0.54
F 3.12 0.63 0.59
H 0.10 0.86 0.75
C 1.69 2.87 -0.36
H -0.99 -0.88 1.44
H -2.24 1.27 -0.02
H -1.58 -2.46 -1.88
H -0.58 -1.08 -2.28
C -0.49 -4.87 0.35
H 1.54 -5.02 -0.37
C -1.84 -2.79 0.96
H 3.09 4.51 -0.44
H -0.41 3.28 1.41
H 0.16 -3.23 1.56
H -0.85 5.64 0.75
C -0.61 3.52 0.37
C 0.20 2.58 -0.52
H 0.89 -6.54 0.24
H -1.68 3.36 0.21
F 4.24 2.46 0.65
C -1.15 -5.20 -0.98
C -1.87 -1.26 0.90
H -2.18 -4.84 -1.03
H -0.55 5.24 -0.94
C -0.28 4.99 0.09
C 0.92 -5.46 0.40
H -2.15 -3.14 1.94
H -1.73 1.05 -1.68
H -0.58 -4.75 -1.80
F 3.38 1.66 2.46
O 2.05 2.54 1.01
C -0.46 -3.36 0.67
H 1.48 5.11 1.32

Frequencies (harmonic, cm-1): 6, 22, 33, 40, 47, 68, 87, 93, 96, 108, 153, 169, 189, 205, 225, 230, 239, 242, 259, 287, 296, 307, 316, 329, 349, 366, 394, 420, 444, 461, 476, 477, 510, 534, 548, 561, 587, 627, 633, 655, 670, 714, 720, 760, 792, 814, 834, 841, 871, 883, 906, 919, 928, 951, 960, 973, 980, 986, 990, 1022, 1024, 1047, 1050, 1064, 1073, 1086, 1095, 1105, 1117, 1124, 1134, 1158, 1162, 1180, 1183, 1207, 1214, 1218, 1232, 1236, 1250, 1266, 1277, 1284, 1288, 1297, 1309, 1317, 1323, 1324, 1340, 1351, 1353, 1356, 1360, 1366, 1376, 1382, 1385, 1395, 1401, 1406, 1413, 1419, 1420, 1425, 1434, 1472, 1485, 1488, 1492, 1493, 1497, 1500, 1502, 1503, 1509, 1513, 1520, 2995, 2997, 2999, 3012, 3029, 3029, 3032, 3035, 3036, 3038, 3040, 3042, 3051, 3052, 3054, 3068, 3076, 3082, 3084, 3095, 3099, 3100, 3104, 3106, 3108, 3112, 3112, 3120
Zero-point energy: 1151 kJ/mol
Entropy at 298.15 K (vibrations below 60 cm^-1 counted as 60): 675.3 J/(mol K)
Rotational constants (GHz): 0.420, 0.110, 0.094